**Interaction energies of CF and Clc1ccccc1, C···C, calculated (gas phase, molecules kept rigid in the shapes that they have in contact, zero with the same shapes far apart, machine-learned potential, ±0.4 kJ/mol)**

distance (Å): interaction energy (kJ/mol)
- 3.22: -4.4
- 3.42: -9.0
- 3.62: -10.1
- 3.82: -9.6
- 4.02: -8.4
- 4.32: -6.5
- 4.62: -4.9
- 5.12: -3.0
- 5.62: -1.8
- 6.62: -0.8
- 7.62: -0.4
- 9.62: -0.1